Conformers, calculated (gas phase, atoms numbered as in the SMILES, hydrogens last, from a machine-learned potential, ±0.004 eV)

**CNc1ccnc(CSc2c[nH]cc2C(F)F)c1N**

| conformer | shape | ΔE (eV) |
| --- | --- | --- |
| 1 | C1-N2-C3-C4 10°; N6-C7-C8-S9 112°; C7-C8-S9-C10 -35°; C8-S9-C10-C11 -56°; C13-C14-C15-F16 96° | 0.000 |
| 2 | C1-N2-C3-C4 11°; N6-C7-C8-S9 115°; C7-C8-S9-C10 -30°; C8-S9-C10-C11 -51°; C13-C14-C15-F16 99° | 0.002 |
| 3 | C1-N2-C3-C4 10°; N6-C7-C8-S9 111°; C7-C8-S9-C10 -48°; C8-S9-C10-C11 86°; C13-C14-C15-F16 -19° | 0.014 |
| 4 | C1-N2-C3-C4 -9°; N6-C7-C8-S9 -120°; C7-C8-S9-C10 53°; C8-S9-C10-C11 23°; C13-C14-C15-F16 -7° | 0.049 |
| 5 | C1-N2-C3-C4 10°; N6-C7-C8-S9 110°; C7-C8-S9-C10 -54°; C8-S9-C10-C11 90°; C13-C14-C15-F16 -125° | 0.050 |

**CNc1ccnc(/N=C/[C@@]2(C)CN[C@H](C)C2)c1**

| conformer | shape | ΔE (eV) |
| --- | --- | --- |
| 1 | C1-N2-C3-C4 -167°; N6-C7-N8-C9 -28°; N8-C9-C10-C11 -3° | 0.000 |
| 2 | C1-N2-C3-C4 -14°; N6-C7-N8-C9 -22°; N8-C9-C10-C11 -3° | 0.005 |
| 3 | C1-N2-C3-C4 169°; N6-C7-N8-C9 -31°; N8-C9-C10-C11 119° | 0.017 |
| 4 | C1-N2-C3-C4 -14°; N6-C7-N8-C9 -29°; N8-C9-C10-C11 -126° | 0.029 |
| 5 | C1-N2-C3-C4 -169°; N6-C7-N8-C9 30°; N8-C9-C10-C11 128° | 0.031 |

**CNc1ccnc(/N=N/c2nnnc(C(C)=O)c2C(N)=O)n1**

| conformer | shape | ΔE (eV) |
| --- | --- | --- |
| 1 | C1-N2-C3-C4 179°; N6-C7-N8-N9 36°; N8-N9-C10-N11 -53°; N13-C14-C15-C16 74°; C14-C18-C19-N20 -162°; hydrogen bond N20-H···N9 2.05 Å | 0.000 |
| 2 | C1-N2-C3-C4 179°; N6-C7-N8-N9 44°; N8-N9-C10-N11 -49°; N13-C14-C15-C16 -71°; C14-C18-C19-N20 158°; hydrogen bond N20-H···N9 2.12 Å | 0.003 |
| 3 | C1-N2-C3-C4 -178°; N6-C7-N8-N9 143°; N8-N9-C10-N11 45°; N13-C14-C15-C16 71°; C14-C18-C19-N20 -160°; hydrogen bond N20-H···N9 2.07 Å | 0.042 |
| 4 | C1-N2-C3-C4 -179°; N6-C7-N8-N9 148°; N8-N9-C10-N11 -126°; N13-C14-C15-C16 -53°; C14-C18-C19-N20 132°; hydrogen bond N20-H···N8 2.13 Å | 0.044 |
| 5 | C1-N2-C3-C4 -5°; N6-C7-N8-N9 152°; N8-N9-C10-N11 52°; N13-C14-C15-C16 -74°; C14-C18-C19-N20 161°; hydrogen bond N20-H···N9 2.03 Å | 0.051 |

**CNc1ccnc(Oc2cc(S)cc(SC)c2)c1C(=O)O**

| conformer | shape | ΔE (eV) |
| --- | --- | --- |
| 1 | C1-N2-C3-C4 0°; N6-C7-O8-C9 3°; C7-O8-C9-C10 85°; C10-C11-S12-H29 6°; C13-C14-S15-C16 180°; hydrogen bond N2-H···O20 1.81 Å | 0.000 |
| 2 | C1-N2-C3-C4 -1°; N6-C7-O8-C9 6°; C7-O8-C9-C10 70°; C10-C11-S12-H29 -9°; C13-C14-S15-C16 -1°; hydrogen bond N2-H···O20 1.81 Å | 0.002 |
| 3 | C1-N2-C3-C4 0°; N6-C7-O8-C9 4°; C7-O8-C9-C10 79°; C10-C11-S12-H29 176°; C13-C14-S15-C16 -2°; hydrogen bond N2-H···O20 1.81 Å | 0.009 |
| 4 | C1-N2-C3-C4 0°; N6-C7-O8-C9 -11°; C7-O8-C9-C10 122°; C10-C11-S12-H29 179°; C13-C14-S15-C16 -121°; hydrogen bond N2-H···O20 1.80 Å | 0.038 |
| 5 | C1-N2-C3-C4 5°; N6-C7-O8-C9 16°; C7-O8-C9-C10 -124°; C10-C11-S12-H29 -177°; C13-C14-S15-C16 179° | 0.173 |

**CNc1ccnc(S(=O)(=O)[C@@H]2C[C@@H](C(=O)OC)CNCN2)n1**

| conformer | shape | ΔE (eV) |
| --- | --- | --- |
| 1 | C1-N2-C3-C4 173°; N6-C7-S8-O9 45°; C7-S8-C11-C12 -49°; C12-C13-C14-O15 -127°; C13-C14-O16-C17 179°; hydrogen bond N19-H···O10 2.20 Å | 0.000 |
| 2 | C1-N2-C3-C4 -178°; N6-C7-S8-O9 111°; C7-S8-C11-C12 -171°; C12-C13-C14-O15 93°; C13-C14-O16-C17 173° | 0.022 |
| 3 | C1-N2-C3-C4 180°; N6-C7-S8-O9 170°; C7-S8-C11-C12 57°; C12-C13-C14-O15 -134°; C13-C14-O16-C17 179° | 0.055 |
| 4 | C1-N2-C3-C4 179°; N6-C7-S8-O9 -97°; C7-S8-C11-C12 -176°; C12-C13-C14-O15 105°; C13-C14-O16-C17 177° | 0.060 |
| 5 | C1-N2-C3-C4 177°; N6-C7-S8-O9 114°; C7-S8-C11-C12 -168°; C12-C13-C14-O15 -8°; C13-C14-O16-C17 179° | 0.133 |

**CNc1ccnc(S)c1**

| conformer | shape | ΔE (eV) |
| --- | --- | --- |
| 1 | C1-N2-C3-C4 169°; N6-C7-S8-H16 0° | 0.000 |
| 2 | C1-N2-C3-C4 -14°; N6-C7-S8-H16 0° | 0.011 |
| 3 | C1-N2-C3-C4 -169°; N6-C7-S8-H16 -179° | 0.050 |
| 4 | C1-N2-C3-C4 13°; N6-C7-S8-H16 179° | 0.060 |

17
CNc1ccnc(S)c1 conformer 1, 0.000 eV
C 0.8152 -0.5623 2.4444
N 1.0422 0.4262 1.4160
C 0.3750 0.3806 0.2216
C 0.4339 1.4663 -0.6693
C -0.2204 1.3717 -1.8774
N -0.9258 0.3030 -2.2825
C -0.9763 -0.7131 -1.4280
S -1.8975 -2.1390 -1.9084
C -0.3590 -0.7353 -0.1768
H 1.1564 -1.5417 2.1114
H -0.2388 -0.6402 2.7250
H 1.3917 -0.2887 3.3229
H 1.3107 1.3420 1.7246
H 0.9884 2.3590 -0.4154
H -0.1851 2.1976 -2.5759
H -2.2524 -1.6227 -3.0888
H -0.4583 -1.6035 0.4567

17
CNc1ccnc(S)c1 conformer 2, 0.011 eV
C 2.7197 0.3484 -0.0762
N 1.5760 0.0960 0.7700
C 0.3063 0.0333 0.2612
C -0.0044 0.4821 -1.0293
C -1.3218 0.4168 -1.4511
N -2.3384 -0.0503 -0.7212
C -2.0249 -0.4785 0.5046
S -3.3364 -1.1075 1.5034
C -0.7450 -0.4612 1.0394
H 2.6760 1.3559 -0.4877
H 2.7930 -0.3611 -0.9049
H 3.6193 0.2738 0.5276
H 1.7404 -0.4601 1.5889
H 0.7527 0.8711 -1.6917
H -1.5809 0.7606 -2.4444
H -4.2668 -0.8985 0.5671
H -0.5650 -0.8206 2.0442

17
CNc1ccnc(S)c1 conformer 3, 0.050 eV
C -1.3227 1.2353 1.7329
N -1.5172 0.1575 0.7916
C -0.5188 -0.2427 -0.0561
C -0.7960 -1.1233 -1.1152
C 0.2382 -1.5316 -1.9283
N 1.5158 -1.1495 -1.7830
C 1.7640 -0.3160 -0.7791
S 3.4647 0.1385 -0.6617
C 0.8026 0.1733 0.1059
H -0.9847 2.1567 1.2503
H -2.2642 1.4306 2.2374
H -0.5905 0.9533 2.4886
H -2.4508 0.0225 0.4507
H -1.8028 -1.4771 -1.2892
H 0.0434 -2.2071 -2.7509
H 3.3366 0.9241 0.4129
H 1.0824 0.8556 0.8932

17
CNc1ccnc(S)c1 conformer 4, 0.060 eV
C 2.2796 0.0237 1.3854
N 1.6257 0.1629 0.1045
C 0.2633 0.0798 -0.0163
C -0.5900 0.1320 1.0929
C -1.9571 0.0785 0.8760
N -2.5371 -0.0267 -0.3207
C -1.7111 -0.0799 -1.3688
S -2.5612 -0.2209 -2.9081
C -0.3278 -0.0312 -1.2796
H 2.0123 0.8513 2.0406
H 2.0237 -0.9129 1.8884
H 3.3542 0.0553 1.2304
H 2.1474 -0.1399 -0.6972
H -0.2087 0.2108 2.0988
H -2.6328 0.1197 1.7208
H -1.4693 -0.2310 -3.6799
H 0.2889 -0.0714 -2.1672